Deprotonation enthalpy by substituent, computed (isolated molecules, 298.15 K, machine-learned potential, ±2 kJ/mol)

{"substituent": "dihydroxyboryl", "molecule": "C#CCCC(=O)NCB(O)O", "product": "C#CC[CH-]C(=O)NCB(O)O", "deprotonation_enthalpy_kj_per_mol": 1502}
{"substituent": "4-(trifluoromethyl)phenyl", "molecule": "C#CCCC(=O)NCc1ccc(C(F)(F)F)cc1", "product": "C#CC[CH-]C(=O)NCc1ccc(C(F)(F)F)cc1", "deprotonation_enthalpy_kj_per_mol": 1522}
{"substituent": "trifluoromethyl", "molecule": "C#CCCC(=O)NCC(F)(F)F", "product": "C#CC[CH-]C(=O)NCC(F)(F)F", "deprotonation_enthalpy_kj_per_mol": 1522}
{"substituent": "amino", "molecule": "C#CCCC(=O)NCN", "product": "C#CC[CH-]C(=O)NCN", "deprotonation_enthalpy_kj_per_mol": 1543}
{"substituent": "H", "molecule": "C#CCCC(=O)NC", "product": "C#CC[CH-]C(=O)NC", "deprotonation_enthalpy_kj_per_mol": 1557}
{"substituent": "isopropyl", "molecule": "C#CCCC(=O)NCC(C)C", "product": "C#CC[CH-]C(=O)NCC(C)C", "deprotonation_enthalpy_kj_per_mol": 1557}